**Computed tautomers (gas phase, 298.15 K, machine-learned potential, ±1.5 kJ/mol)**

| tautomer A | tautomer B | ΔH (A to B) (kJ/mol) | ΔG (A to B) (kJ/mol) | B at equilibrium (%) |
| --- | --- | --- | --- | --- |
| COC1(NC(C)=O)CC1 | COC1(N=C(C)O)CC1 | 40 | 43 | <1 |
| COC1(NC(C)=O)CC1 | C=C(O)NC1(OC)CC1 | 96 | 98 | <1 |
| COC1CC1C(N)=O | COC1CC1C(=N)O | 59 | 64 | <1 |
| COC1CC1C(N)=O | COC1CC1=C(N)O | 149 | 147 | <1 |
| COC1CC1C=NO | COC1CC1CN=O | 68 | 66 | <1 |
| COCc1conc1O | COCc1co[nH]c1=O | 14 | 13 | <1 |
| COCc1nn[nH]n1 | COCc1nnn[nH]1 | -4 | -5 | 89 |
| CONc1ncon1 | CON=c1nco[nH]1 | 49 | 50 | <1 |
| COc1c[nH]nn1 | COc1cnn[nH]1 | 8 | 8 | 4 |
| COc1c[nH]nn1 | COc1cn[nH]n1 | -18 | -18 | >99 |
| COc1cn[nH]n1 | COc1c[nH]nn1 | 18 | 18 | <1 |
| COc1cn[nH]n1 | COc1cnn[nH]1 | 26 | 26 | <1 |
| COc1cnsc1N | COc1c[nH]sc1=N | 66 | 68 | <1 |
| COc1cnsc1N | COC1C=NSC1=N | 67 | 67 | <1 |
| COc1n[nH]cc1O | COC1N=NC=C1O | 116 | 117 | <1 |
| COc1n[nH]cc1O | COC1N=NCC1=O | 96 | 95 | <1 |
| COc1n[nH]cc1O | COC1NN=CC1=O | 57 | 59 | <1 |